Calculated enthalpies of homolysis (gas phase, 298.15 K, machine-learned potential, ±1.9 kJ/mol)

c1nc2c(o1)CNCC2

| bond | radicals formed | enthalpy of homolysis (kJ/mol) |
| --- | --- | --- |
| C-H | [CH]1NCCc2ncoc21 + [H] | 336.4 |
| C-H | [CH]1CNCc2ocnc21 + [H] | 374.8 |
| C-H | [CH]1Cc2ncoc2CN1 + [H] | 389.5 |
| N-H | c1nc2c(o1)C[N]CC2 + [H] | 402.4 |
| C-H | [c]1nc2c(o1)CNCC2 + [H] | 495.4 |

C#CCc1cnco1

| bond | radicals formed | enthalpy of homolysis (kJ/mol) |
| --- | --- | --- |
| C-H | C#C[CH]c1cnco1 + [H] | 327.0 |
| C-C | C#C[CH2] + [c]1cnco1 | 419.8 |
| C-C | [C]#C + [CH2]c1cnco1 | 454.3 |
| C-H | C#CCc1cn[c]o1 + [H] | 497.6 |
| C-H | C#CCc1[c]nco1 + [H] | 498.8 |
| C-H | [C]#CCc1cnco1 + [H] | 558.9 |

N#CCC(=S)CCO

| bond | radicals formed | enthalpy of homolysis (kJ/mol) |
| --- | --- | --- |
| C-C | [CH2]C(=S)CC#N + [CH2]O | 286.8 |
| C-C | [CH2]C#N + OCC[C]=S | 311.5 |
| C-H | N#C[CH]C(=S)CCO + [H] | 334.2 |
| C-H | N#CCC(=S)[CH]CO + [H] | 346.3 |
| C-C | N#CC[C]=S + [CH2]CO | 368.5 |
| C-H | N#CCC(=S)C[CH]O + [H] | 393.6 |
| C-O | [CH2]CC(=S)CC#N + [OH] | 398.4 |
| C-C | [C]#N + [CH2]C(=S)CCO | 421.1 |
| O-H | N#CCC(=S)CC[O] + [H] | 444.7 |

C=Cc1cnc(N)cn1

| bond | radicals formed | enthalpy of homolysis (kJ/mol) |
| --- | --- | --- |
| N-H | C=Cc1cnc([NH])cn1 + [H] | 385.4 |
| C-H | C=Cc1cnc(N)[c]n1 + [H] | 439.7 |
| C-N | C=Cc1cn[c]cn1 + [NH2] | 441.2 |
| C-H | C=[C]c1cnc(N)cn1 + [H] | 442.5 |
| C-H | C=Cc1[c]nc(N)cn1 + [H] | 449.3 |
| C-H | [CH]=Cc1cnc(N)cn1 + [H] | 467.4 |
| C-C | [CH]=C + Nc1cn[c]cn1 | 479.1 |

OCC(O)CCF

| bond | radicals formed | enthalpy of homolysis (kJ/mol) |
| --- | --- | --- |
| C-C | [CH2]O + O[CH]CCF | 353.1 |
| C-C | O[CH]CO + [CH2]CF | 366.4 |
| C-C | [CH2]C(O)CO + [CH2]F | 388.3 |
| C-H | OC[C](O)CCF + [H] | 390.8 |
| C-H | O[CH]C(O)CCF + [H] | 399.5 |
| C-O | [OH] + [CH2]C(O)CCF | 402.8 |
| C-O | OC[CH]CCF + [OH] | 406.0 |
| C-H | OCC(O)[CH]CF + [H] | 418.1 |
| C-H | OCC(O)C[CH]F + [H] | 418.2 |
| O-H | [O]CC(O)CCF + [H] | 442.9 |
| O-H | [O]C(CO)CCF + [H] | 449.8 |
| C-F | [CH2]CC(O)CO + [F] | 473.7 |

NC(=O)C(Cl)CCO

| bond | radicals formed | enthalpy of homolysis (kJ/mol) |
| --- | --- | --- |
| C-Cl | NC(=O)[CH]CCO + [Cl] | 328.3 |
| C-C | NC(=O)[CH]Cl + [CH2]CO | 359.5 |
| C-C | N[C]=O + OCC[CH]Cl | 361.7 |
| C-C | [CH2]C(Cl)C(N)=O + [CH2]O | 375.4 |
| C-H | NC(=O)[C](Cl)CCO + [H] | 378.6 |
| C-H | NC(=O)C(Cl)C[CH]O + [H] | 390.9 |
| C-O | [CH2]CC(Cl)C(N)=O + [OH] | 403.8 |
| C-H | NC(=O)C(Cl)[CH]CO + [H] | 419.2 |
| C-N | [NH2] + O=[C]C(Cl)CCO | 432.5 |
| O-H | NC(=O)C(Cl)CC[O] + [H] | 447.5 |
| N-H | [NH]C(=O)C(Cl)CCO + [H] | 483.5 |

FC(F)c1ccno1

| bond | radicals formed | enthalpy of homolysis (kJ/mol) |
| --- | --- | --- |
| C-H | F[C](F)c1ccno1 + [H] | 426.9 |
| C-F | [F] + F[CH]c1ccno1 | 441.5 |
| C-C | F[CH]F + [c]1ccno1 | 455.6 |
| C-H | FC(F)c1c[c]no1 + [H] | 489.9 |
| C-H | FC(F)c1[c]cno1 + [H] | 512.4 |